Bonds broken and formed (computed, isolated molecules, 298.15 K, bond dissociation enthalpies in kJ/mol, ±2 kJ/mol)

CC(C)OC(=O)Cc1ccccc1 + N -> NCc1ccccc1 + CC(C)OC=O: ΔH 66.7 kJ/mol
  broken: C-C in CC(C)OC(=O)Cc1ccccc1 335.7, N-H in N 448.6
  formed: C-N in NCc1ccccc1 305.6, C-H in CC(C)OC=O 412.0

Nc1cc(CO)n[nH]1 + F -> NF + OCc1cc[nH]n1: ΔH 234.6 kJ/mol
  broken: N-C in Nc1cc(CO)n[nH]1 456.2, F-H in F 570.3
  formed: N-F in NF 291.8, C-H in OCc1cc[nH]n1 500.1